Geometry and vibrations (calculated, gas phase, Å, at the energy minimum)

**CC(C)/C(=C\c1nnc(N)c2cccc([C@H](C)N)c12)C1CCCC1, C20H28N4**

52
CC(C)/C(=C\c1nnc(N)c2cccc([C@H](C)N)c12)C1CCCC1 C20H28N4
C -0.2974 -2.9559 -1.6295
C -1.2380 -1.7842 -1.3437
C -2.7011 -2.2032 -1.4766
C -0.9737 -1.1880 0.0173
C -0.6690 0.1044 0.2062
C -0.6774 1.1611 -0.8271
N -1.8105 1.2307 -1.4934
N -2.0154 2.1661 -2.4528
C -1.1197 3.0998 -2.6401
N -1.4500 4.0882 -3.5513
C 0.1259 3.1524 -1.9351
C 1.0468 4.1927 -2.1530
C 2.2661 4.1603 -1.5234
C 2.5902 3.0819 -0.6915
C 1.7008 2.0542 -0.4338
C 2.1825 0.9459 0.4858
C 2.0730 1.3699 1.9463
N 3.5970 0.6612 0.2059
C 0.4070 2.0973 -1.0368
C -1.0311 -2.1238 1.2042
C -1.9292 -1.6864 2.3640
C -1.5714 -2.6762 3.4738
C -0.0650 -2.9761 3.2782
C 0.3098 -2.3622 1.9146
H -0.4603 -3.7853 -0.9401
H -0.4661 -3.3310 -2.6391
H 0.7471 -2.6514 -1.5506
H -1.0525 -1.0135 -2.0904
H -2.9691 -2.9523 -0.7289
H -2.8821 -2.6379 -2.4603
H -3.3505 -1.3383 -1.3540
H -0.4506 0.4404 1.2138
H -2.2753 3.8367 -4.0737
H -0.6991 4.4032 -4.1419
H 0.7870 5.0206 -2.7961
H 2.9821 4.9553 -1.6767
H 3.5691 3.0281 -0.2370
H 1.5621 0.0667 0.3251
H 2.7193 2.2286 2.1254
H 2.3851 0.5585 2.6060
H 1.0532 1.6490 2.2058
H 3.9187 -0.0600 0.8397
H 3.6945 0.2886 -0.7309
H -1.4030 -3.0943 0.8632
H -2.9864 -1.6907 2.1010
H -1.6671 -0.6686 2.6617
H -2.1521 -3.5902 3.3463
H -1.7944 -2.2900 4.4670
H 0.1187 -4.0495 3.2886
H 0.5352 -2.5451 4.0782
H 0.9846 -2.9901 1.3329
H 0.8019 -1.3974 2.0568

Frequencies (harmonic, cm-1): 15, 21, 35, 40, 48, 63, 88, 102, 113, 141, 145, 147, 186, 197, 200, 221, 228, 241, 248, 272, 284, 293, 316, 321, 355, 373, 380, 434, 449, 461, 466, 488, 511, 525, 542, 560, 583, 618, 624, 659, 668, 677, 706, 739, 760, 782, 797, 804, 830, 842, 854, 875, 888, 891, 901, 908, 931, 943, 944, 953, 967, 974, 976, 988, 1005, 1013, 1039, 1053, 1070, 1078, 1103, 1109, 1139, 1142, 1148, 1166, 1191, 1192, 1196, 1212, 1214, 1223, 1236, 1243, 1268, 1290, 1299, 1308, 1324, 1331, 1341, 1341, 1345, 1348, 1354, 1375, 1386, 1388, 1396, 1405, 1411, 1416, 1432, 1447, 1473, 1488, 1493, 1495, 1497, 1498, 1501, 1502, 1509, 1516, 1519, 1524, 1581, 1620, 1647, 1652, 1656, 1693, 3025, 3026, 3030, 3032, 3038, 3045, 3050, 3063, 3078, 3082, 3084, 3096, 3097, 3101, 3104, 3109, 3110, 3116, 3125, 3126, 3150, 3188, 3204, 3211, 3487, 3555, 3575, 3666
Zero-point energy: 284.5 kcal/mol
Entropy at 298.15 K (vibrations below 60 cm^-1 counted as 60): 676.2 J/(mol K)
Rotational constants (GHz): 0.348, 0.170, 0.132

**CC(C)/C(=C/n1cccc1NS(=O)(=O)c1ccccn1)CN, C15H20N4O2S**

42
CC(C)/C(=C/n1cccc1NS(=O)(=O)c1ccccn1)CN C15H20N4O2S
C -1.4753 2.6845 -0.6487
C -2.2501 1.3830 -0.4921
C -2.5043 0.7524 -1.8665
C -1.6200 0.3908 0.4601
C -0.3923 0.5830 0.9548
N 0.2643 -0.2876 1.8591
C 0.7024 0.1090 3.1012
C 1.4125 -0.9202 3.6658
C 1.4178 -1.9928 2.7375
C 0.7126 -1.5825 1.6347
N 0.4912 -2.2484 0.4257
S 1.6704 -2.3663 -0.6887
O 2.8641 -2.8046 -0.0430
O 1.1038 -3.0719 -1.7858
C 1.9960 -0.6819 -1.1883
C 3.0573 -0.0014 -0.6025
C 3.2675 1.3167 -0.9892
C 2.4256 1.8757 -1.9406
C 1.3922 1.0990 -2.4558
N 1.1598 -0.1594 -2.0817
C -2.4662 -0.7915 0.8649
N -2.2780 -1.9480 -0.0265
H -2.0398 3.3700 -1.2799
H -0.5084 2.5170 -1.1231
H -1.3060 3.1706 0.3116
H -3.2261 1.6319 -0.0601
H -3.2578 -0.0338 -1.8186
H -1.5840 0.3289 -2.2721
H -2.8775 1.5064 -2.5593
H 0.1836 1.4621 0.6995
H 0.4382 1.0801 3.4818
H 1.8610 -0.9101 4.6435
H 1.8908 -2.9538 2.8344
H -0.4690 -2.2311 0.0471
H 3.6851 -0.5034 0.1175
H 4.0782 1.8896 -0.5622
H 2.5597 2.8922 -2.2808
H 0.7160 1.5061 -3.1972
H -2.1747 -1.1089 1.8663
H -3.5105 -0.4646 0.9083
H -2.6004 -1.7472 -0.9628
H -2.8096 -2.7396 0.3118

Frequencies (harmonic, cm-1): 17, 29, 44, 56, 66, 87, 93, 102, 125, 183, 195, 198, 213, 232, 255, 282, 294, 295, 308, 314, 333, 339, 351, 394, 407, 428, 460, 473, 512, 525, 568, 607, 620, 624, 642, 653, 714, 732, 752, 756, 783, 788, 801, 817, 843, 875, 879, 885, 903, 916, 920, 933, 949, 981, 986, 1007, 1011, 1019, 1042, 1061, 1064, 1084, 1107, 1109, 1128, 1150, 1158, 1164, 1192, 1199, 1218, 1244, 1271, 1280, 1313, 1316, 1330, 1342, 1345, 1379, 1394, 1406, 1408, 1420, 1439, 1452, 1460, 1490, 1501, 1504, 1509, 1515, 1516, 1526, 1538, 1609, 1616, 1623, 1654, 1711, 2998, 3006, 3028, 3039, 3084, 3105, 3112, 3116, 3119, 3152, 3168, 3184, 3194, 3210, 3227, 3248, 3263, 3272, 3510, 3600
Zero-point energy: 215.9 kcal/mol
Entropy at 298.15 K (vibrations below 60 cm^-1 counted as 60): 623.2 J/(mol K)
Rotational constants (GHz): 0.316, 0.277, 0.229